## Electron affinities of radicals (calculated, gas phase, 298.15 K, ±1.9 kJ/mol)

radical	anion	electron affinity (kJ/mol)
[CH2]C(=O)NCC(C)Br	[CH2-]C(=O)NCC(C)Br	169.9
COC[C]1CCOC1=O	COC[C-]1CCOC1=O	190.8
CC(=O)[N]CC(C)Br	CC(=O)[N-]CC(C)Br	289.2